Computed positions (Å), displacements from the relaxed shape (Å), forces (eV/Å, ±0.009) and work on the way back, half of force times distance (eV), distorted molecules. Atoms in the order of the SMILES, hydrogens last

CC[C@H](Nc1ccc(N)cc1)C(=O)O

| atom | x (Å) | y (Å) | z (Å) | dx (Å) | dy (Å) | dz (Å) | Fx (eV/Å) | Fy (eV/Å) | Fz (eV/Å) | work (eV) |
| --- | --- | --- | --- | --- | --- | --- | --- | --- | --- | --- |
| C1 | -3.212 | 0.569 | 1.390 | -0.034 | -0.118 | 0.049 | 3.332 | 4.376 | -1.879 | 0.361 |
| C2 | -2.095 | 0.231 | 2.278 | -0.011 | 0.017 | -0.010 | -0.144 | -2.798 | 0.224 | 0.024 |
| C3 | -0.744 | 0.294 | 1.622 | -0.053 | 0.017 | -0.042 | 2.138 | 0.212 | 1.477 | 0.086 |
| N4 | -0.507 | -0.665 | 0.615 | 0.044 | 0.055 | 0.003 | -4.268 | -2.884 | -1.661 | 0.176 |
| C5 | 0.292 | -0.394 | -0.508 | 0.000 | 0.028 | -0.021 | -0.077 | 0.148 | 2.501 | 0.024 |
| C6 | 0.013 | -0.953 | -1.692 | -0.014 | 0.034 | 0.042 | 1.464 | -0.245 | -3.953 | 0.097 |
| C7 | 0.842 | -0.753 | -2.828 | -0.022 | 0.002 | -0.015 | 1.951 | 1.263 | 0.904 | 0.027 |
| C8 | 2.089 | 0.072 | -2.710 | 0.093 | 0.022 | -0.031 | -5.634 | -2.320 | 4.090 | 0.351 |
| N9 | 2.822 | 0.326 | -3.765 | 0.018 | -0.014 | 0.023 | 1.170 | 0.342 | -2.804 | 0.024 |
| C10 | 2.275 | 0.595 | -1.397 | 0.016 | -0.019 | 0.036 | -0.148 | -0.741 | -1.862 | 0.028 |
| C11 | 1.445 | 0.317 | -0.325 | 0.024 | -0.065 | 0.023 | 0.522 | 1.001 | -1.191 | 0.040 |
| C12 | 0.339 | 0.077 | 2.763 | -0.006 | 0.030 | -0.003 | -0.252 | -3.345 | -1.417 | 0.047 |
| O13 | 0.608 | 0.853 | 3.593 | 0.002 | -0.024 | 0.001 | 0.488 | 1.420 | 1.320 | 0.016 |
| O14 | 0.924 | -1.236 | 2.735 | 0.016 | -0.070 | -0.019 | 0.536 | 4.026 | 3.365 | 0.169 |
| H15 | -3.246 | 0.167 | 0.449 | -0.017 | 0.078 | 0.018 | 0.309 | -2.025 | -2.166 | 0.101 |
| H16 | -2.982 | 1.634 | 1.040 | 0.026 | -0.088 | -0.006 | -0.678 | -0.779 | 0.673 | -0.023 |
| H17 | -4.150 | 0.561 | 1.713 | 0.003 | -0.068 | -0.109 | -3.727 | -0.152 | 2.091 | 0.114 |
| H18 | -2.288 | -0.816 | 2.640 | -0.013 | -0.005 | 0.023 | 0.601 | 0.714 | 0.016 | 0.006 |
| H19 | -2.070 | 0.863 | 3.121 | 0.000 | 0.025 | -0.059 | -0.034 | 0.709 | 1.027 | 0.021 |
| H20 | -0.485 | 1.278 | 1.263 | 0.034 | -0.009 | -0.018 | -0.362 | 0.727 | -0.150 | 0.008 |
| H21 | -1.474 | -1.118 | 0.284 | -0.027 | -0.061 | -0.011 | 2.899 | 1.302 | 0.949 | 0.084 |
| H22 | -0.790 | -1.596 | -1.900 | 0.055 | 0.021 | -0.039 | -1.258 | -0.592 | 0.326 | 0.047 |
| H23 | 0.571 | -1.216 | -3.788 | -0.059 | -0.021 | -0.013 | 0.191 | 0.271 | 0.497 | 0.012 |
| H24 | 2.824 | -0.393 | -4.459 | 0.021 | -0.011 | 0.030 | -0.215 | -0.163 | -0.354 | 0.007 |
| H25 | 3.744 | 0.588 | -3.586 | -0.003 | -0.004 | -0.042 | 1.483 | 0.664 | 0.335 | 0.011 |
| H26 | 3.070 | 1.272 | -1.275 | -0.058 | 0.026 | 0.030 | 1.068 | 0.673 | 0.367 | 0.017 |
| H27 | 1.657 | 0.825 | 0.580 | -0.013 | -0.003 | -0.026 | 0.174 | 0.133 | 0.843 | 0.012 |
| H28 | 0.558 | -1.566 | 1.979 | 0.007 | 0.041 | 0.019 | -1.529 | -1.941 | -3.565 | 0.079 |

Sum of the work: 1.965 eV. Energy above the relaxed shape: 2.012 eV

C=CCCSCCC(=O)O

| atom | x (Å) | y (Å) | z (Å) | dx (Å) | dy (Å) | dz (Å) | Fx (eV/Å) | Fy (eV/Å) | Fz (eV/Å) | work (eV) |
| --- | --- | --- | --- | --- | --- | --- | --- | --- | --- | --- |
| C1 | -2.220 | 1.502 | -2.207 | 0.000 | 0.000 | 0.000 | 0.020 | -0.067 | 0.040 | 0.000 |
| C2 | -2.629 | 0.707 | -1.219 | 0.000 | 0.000 | 0.000 | 0.032 | 0.046 | 0.228 | 0.000 |
| C3 | -1.798 | -0.382 | -0.615 | 0.000 | 0.000 | 0.000 | -0.918 | -1.313 | -1.259 | 0.000 |
| C4 | -1.630 | -0.300 | 0.838 | -0.104 | -0.190 | -0.024 | 4.023 | 5.765 | 0.771 | 0.766 |
| S5 | -0.630 | -1.428 | 1.715 | 0.000 | 0.000 | 0.000 | 0.151 | -1.417 | 0.567 | 0.000 |
| C6 | 0.960 | -1.390 | 0.862 | 0.000 | 0.000 | 0.000 | -0.089 | 0.174 | -0.125 | 0.000 |
| C7 | 1.748 | -0.118 | 1.114 | 0.000 | 0.000 | 0.000 | 0.013 | 0.035 | -0.051 | 0.000 |
| C8 | 3.084 | -0.140 | 0.423 | 0.000 | 0.000 | 0.000 | -0.033 | 0.066 | 0.049 | 0.000 |
| O9 | 3.500 | -1.024 | -0.278 | 0.000 | 0.000 | 0.000 | 0.019 | -0.040 | -0.027 | 0.000 |
| O10 | 3.791 | 0.980 | 0.680 | 0.000 | 0.000 | 0.000 | -0.026 | -0.017 | 0.009 | 0.000 |
| H11 | -2.854 | 2.282 | -2.603 | 0.000 | 0.000 | 0.000 | -0.012 | -0.019 | -0.004 | 0.000 |
| H12 | -1.240 | 1.384 | -2.650 | 0.000 | 0.000 | 0.000 | 0.019 | 0.011 | 0.004 | 0.000 |
| H13 | -3.618 | 0.852 | -0.798 | 0.000 | 0.000 | 0.000 | -0.004 | -0.005 | 0.002 | 0.000 |
| H14 | -0.859 | -0.465 | -1.164 | 0.000 | 0.000 | 0.000 | 0.054 | 0.017 | 0.217 | 0.000 |
| H15 | -2.310 | -1.343 | -0.700 | 0.000 | 0.000 | 0.000 | -0.161 | -0.204 | -0.838 | 0.000 |
| H16 | -1.007 | 0.840 | 0.987 | 0.000 | 0.000 | 0.000 | -1.533 | -2.673 | -0.272 | 0.000 |
| H17 | -2.468 | -0.030 | 1.408 | 0.000 | 0.000 | 0.000 | -1.512 | -0.339 | 0.635 | 0.000 |
| H18 | 1.504 | -2.251 | 1.246 | 0.000 | 0.000 | 0.000 | -0.053 | -0.012 | 0.032 | 0.000 |
| H19 | 0.823 | -1.559 | -0.204 | 0.000 | 0.000 | 0.000 | 0.007 | -0.011 | 0.012 | 0.000 |
| H20 | 1.214 | 0.764 | 0.758 | 0.000 | 0.000 | 0.000 | -0.026 | 0.002 | 0.007 | 0.000 |
| H21 | 1.911 | 0.035 | 2.180 | 0.000 | 0.000 | 0.000 | 0.009 | 0.008 | 0.014 | 0.000 |
| H22 | 4.625 | 0.891 | 0.204 | 0.000 | 0.000 | 0.000 | 0.020 | -0.006 | -0.010 | 0.000 |

Sum of the work: 0.766 eV. Energy above the relaxed shape: 0.907 eV